Calculated positions (Å) and forces (eV/Å, ±0.009), one bond to hydrogen stretched or pressed. Atoms in the order of the SMILES, hydrogens last

| molecule | bond | relaxed length (Å) | length (Å) | force on H, away from its neighbour (eV/Å) | energy above the relaxed shape (eV) |
| --- | --- | --- | --- | --- | --- |
| S[C@@H]1CCC=C1C1CC1 | C9–H21 | 1.079 | 1.295 | -4.164 | 0.547 |
| NC(=O)[C@@H](Cl)Cc1ccc([N+](=O)[O-])cc1 | N1–H16 | 1.001 | 1.303 | -5.829 | 1.188 |

**S[C@@H]1CCC=C1C1CC1**

atom x y z Fx Fy Fz
S1 0.812 -0.809 -2.266 0.005 -0.019 -0.010
C2 -0.562 0.023 -1.380 -0.004 0.005 0.021
C3 -0.588 1.501 -1.793 -0.015 0.024 -0.021
C4 0.209 2.233 -0.700 -0.013 -0.034 0.008
C5 0.090 1.299 0.472 -0.009 -0.028 -0.016
C6 -0.321 0.079 0.108 -0.014 0.047 -0.012
C7 -0.463 -1.133 0.938 0.165 0.082 -0.074
C8 0.055 -1.178 2.345 0.128 0.023 -0.034
C9 0.769 -1.949 1.274 3.229 1.456 -1.178
H10 0.823 -1.923 -1.525 0.004 0.013 -0.002
H11 -1.482 -0.498 -1.637 -0.001 0.000 -0.005
H12 -1.623 1.844 -1.776 0.015 -0.013 0.003
H13 -0.198 1.666 -2.798 -0.007 -0.004 0.019
H14 1.257 2.355 -0.983 0.008 0.002 -0.001
H15 -0.189 3.226 -0.496 -0.001 0.014 0.000
H16 0.357 1.582 1.480 0.004 0.002 0.017
H17 -1.356 -1.712 0.743 -0.016 -0.044 -0.025
H18 0.540 -0.294 2.729 -0.020 0.011 0.006
H19 -0.521 -1.733 3.068 0.014 -0.017 0.019
H20 0.680 -3.025 1.273 0.162 0.012 -0.052
H21 1.901 -1.480 0.856 -3.634 -1.534 1.335

**NC(=O)[C@@H](Cl)Cc1ccc([N+](=O)[O-])cc1**

atom x y z Fx Fy Fz
N1 1.335 0.470 2.698 4.537 -0.252 -2.692
C2 0.373 1.331 2.325 0.529 -0.116 -0.199
O3 -0.703 1.437 2.885 -0.133 -0.015 0.092
C4 0.634 2.231 1.119 -0.043 0.002 0.057
Cl5 2.276 2.057 0.422 0.038 0.046 -0.069
C6 -0.436 2.013 0.047 -0.006 -0.005 -0.016
C7 -0.455 0.614 -0.505 0.000 0.022 -0.021
C8 -1.154 -0.397 0.158 -0.001 -0.010 0.003
C9 -1.148 -1.698 -0.325 -0.016 -0.016 0.015
C10 -0.435 -1.971 -1.482 -0.017 -0.003 0.001
N11 -0.422 -3.345 -1.999 0.036 -0.016 -0.027
O12 0.204 -3.556 -3.029 -0.031 0.002 0.037
O13 -1.031 -4.195 -1.367 0.003 0.016 -0.013
C14 0.259 -0.990 -2.172 0.011 0.005 -0.010
C15 0.243 0.305 -1.673 0.008 -0.013 0.017
H16 2.462 0.387 2.049 -5.088 0.466 2.810
H17 1.152 -0.126 3.484 0.130 -0.122 0.044
H18 0.577 3.255 1.480 0.018 -0.006 -0.015
H19 -0.269 2.734 -0.752 -0.007 -0.001 -0.005
H20 -1.391 2.241 0.522 0.024 -0.003 -0.004
H21 -1.704 -0.162 1.059 0.001 0.005 0.009
H22 -1.683 -2.491 0.173 0.010 0.013 -0.008
H23 0.794 -1.246 -3.072 -0.001 -0.004 -0.003
H24 0.782 1.083 -2.194 -0.001 0.002 -0.004